Proton affinities (computed, isolated molecules, 298.15 K, machine-learned potential, ±0.5 kcal/mol)

NCC1CCNC1F:

ion formed: atom; proton affinity (kcal/mol)
NCC1CC[NH2+]C1F: N; 226.7
[NH3+]CC1CCNC1F: N; 226.1

NCC1CCc2cccc(CCO)c21:

[NH3+]CC1CCc2cccc(CCO)c21: N; 234.9

NCC1CN1C(F)(F)F:

[NH3+]CC1CN1C(F)(F)F: N; 215.5
NCC1C[NH+]1C(F)(F)F: N; 211.4

NCC1CNC(C(=O)Nc2cnnc(CSc3ccncc3)c2)C1:

NCC1CNC(C(=O)Nc2cnnc(CSc3cc[nH+]cc3)c2)C1: N; 235.9
[NH3+]CC1CNC(C(=O)Nc2cnnc(CSc3ccncc3)c2)C1: N; 235.5
NCC1CNC(C(=O)Nc2cn[nH+]c(CSc3ccncc3)c2)C1: N; 235.4
NCC1C[NH2+]C(C(=O)Nc2cnnc(CSc3ccncc3)c2)C1: N; 233.0
NCC1CNC(C(=O)Nc2c[nH+]nc(CSc3ccncc3)c2)C1: N; 231.4

NCC1CNCNC1:

NCC1CNC[NH2+]C1: N; 232.2

NCC1COCNC1F:

[NH3+]CC1COCNC1F: N; 229.7
NCC1COC[NH2+]C1F: N; 225.6

NCC1NC([N+](=O)[O-])CCC1(CCO)C(N)=O:

NCC1NC([N+](=O)[O-])CCC1(CCO)C(N)=[OH+]: O; 231.2
NC(=O)C1(CCO)CCC([N+](=O)[O-])NC1C[NH3+]: N; 229.8
NCC1[NH2+]C([N+](=O)[O-])CCC1(CCO)C(N)=O: N; 226.5

NCC1NCC(F)C1OCCl:

[NH3+]CC1NCC(F)C1OCCl: N; 232.0
NCC1[NH2+]CC(F)C1OCCl: N; 230.3

NCC1NCC1NCNO:

[NH3+]CC1NCC1NCNO: N; 241.1
NCC1NCC1[NH2+]CNO: N; 239.2
NCC1[NH2+]CC1NCNO: N; 238.9
NCC1NCC1NC[NH2+]O: N; 235.7

NCC1NCCCN1:

NCC1NCCC[NH2+]1: N; 235.4
[NH3+]CC1NCCCN1: N; 230.9